# Bonds broken and formed (computed, isolated molecules, 298.15 K, bond dissociation enthalpies in kJ/mol, ±1.9 kJ/mol)

c1cc2nsnc2cn1 + hydrogen chloride, Cl → Clc1cc2nsnc2cn1 + hydrogen, [H][H]; broken C-H in c1cc2nsnc2cn1 458.2, Cl-H in hydrogen chloride, Cl 431.1; formed C-Cl in Clc1cc2nsnc2cn1 390.9, H-H in hydrogen, [H][H] 435.4; ΔH 889.3 - 826.3 = 63.0 kJ/mol

NCB(O)O + hydrogen fluoride, F → OB(O)CF + ammonia, N; broken C-N in NCB(O)O 342.1, F-H in hydrogen fluoride, F 570.3; formed C-F in OB(O)CF 445.4, N-H in ammonia, N 448.6; ΔH 912.4 - 894.0 = 18.4 kJ/mol